**Electron affinities of radicals (computed, gas phase, 298.15 K, machine-learned potential, ±0.5 kcal/mol)**

| radical | anion | electron affinity (kcal/mol) |
| --- | --- | --- |
| O=C[CH]C(O)CC(=O)O | O=C[CH-]C(O)CC(=O)O | 67.2 |
| [O]C(CC=O)CC(=O)O | O=CCC([O-])CC(=O)O | 67.2 |
| O=CCC(O)[CH]C(=O)O | O=CCC(O)[CH-]C(=O)O | 55.4 |
| [O]C(=O)CC(O)CC=O | O=CCC(O)CC(=O)[O-] | 94.5 |
| O=C[CH]C(O)CO | O=C[CH-]C(O)CO | 59.1 |
| [O]C(CO)CC=O | O=CCC([O-])CO | 66.4 |
| [O]CC(O)CC=O | O=CCC(O)C[O-] | 62.6 |
| O=C[CH]C(O)S | O=C[CH-]C(O)S | 60.8 |
| O=CCC(O)[S] | O=CCC(O)[S-] | 63.9 |
| O=C[CH]C(O)[N+](=O)[O-] | O=C[CH-]C(O)[N+](=O)[O-] | 72.7 |
| O=C[CH]C(O)c1ccc(C(F)(F)F)cc1 | O=C[CH-]C(O)c1ccc(C(F)(F)F)cc1 | 63.0 |
| [O]C(CC=O)c1ccc(C(F)(F)F)cc1 | O=CCC([O-])c1ccc(C(F)(F)F)cc1 | 68.3 |
| O=C[CH]C(O)c1ccc(F)cc1 | O=C[CH-]C(O)c1ccc(F)cc1 | 59.1 |
| [O]C(CC=O)c1ccc(F)cc1 | O=CCC([O-])c1ccc(F)cc1 | 64.4 |
| COC(=O)[C](O)Cl | COC(=O)[C-](O)Cl | 33.0 |